## Bond lengths and angles, computed (isolated molecules, atoms numbered as in the SMILES, hydrogens last)

### NC(=O)c1cnccc1Br

bond,length (Å)
N1-C2,1.355
C2=O3,1.216
C2-C4,1.504
C4:C5,1.402
C5:N6,1.328
N6:C7,1.336
C7:C8,1.386
C8:C9,1.389
C9-Br10,1.893
C9:C4,1.391

angle,value (degrees)
N1-C2-O3,122.6
N1-C2-C4,117.5
O3-C2-C4,119.7
C2-C4-C5,114.9
C2-C4-C9,128.8
C5-C4-C9,116.3
C4-C5-N6,125.1
C5-N6-C7,116.8
N6-C7-C8,123.7
C7-C8-C9,118.3
C8-C9-Br10,116.6
C8-C9-C4,119.8
Br10-C9-C4,123.6

### COC(=O)[C@@H](CCSC)CC(F)(F)F

bond,length (Å)
C1-O2,1.432
O2-C3,1.336
C3=O4,1.207
C3-C5,1.514
C5-C6,1.527
C6-C7,1.524
C7-S8,1.807
S8-C9,1.800
C5-C10,1.537
C10-C11,1.505
C11-F12,1.340
C11-F13,1.339
C11-F14,1.338

angle,value (degrees)
C1-O2-C3,114.4
O2-C3-O4,123.9
O2-C3-C5,111.7
O4-C3-C5,124.2
C3-C5-C6,110.7
C3-C5-C10,106.0
C6-C5-C10,112.6
C5-C6-C7,113.4
C6-C7-S8,115.8
C7-S8-C9,99.9
C5-C10-C11,113.9
C10-C11-F12,113.2
C10-C11-F13,111.6
C10-C11-F14,110.7

### C=C(C)[C@@H]1N[C@@H]1C(C)=O

bond,length (Å)
C1=C2,1.333
C2-C3,1.500
C2-C4,1.485
C4-N5,1.452
N5-C6,1.462
C6-C7,1.490
C7-C8,1.504
C7=O9,1.213
C6-C4,1.506

angle,value (degrees)
C1-C2-C3,122.8
C1-C2-C4,122.6
C3-C2-C4,114.7
C2-C4-N5,123.8
C2-C4-C6,122.3
N5-C4-C6,59.2
C4-N5-C6,62.2
N5-C6-C7,117.8
N5-C6-C4,58.6
C7-C6-C4,118.1
C6-C7-C8,116.3
C6-C7-O9,121.1
C8-C7-O9,122.6

### C=C(C)[C@@H]1N[C@H]1C(C)=O

bond,length (Å)
C1=C2,1.333
C2-C3,1.499
C2-C4,1.485
C4-N5,1.450
N5-C6,1.463
C6-C7,1.490
C7-C8,1.502
C7=O9,1.215
C6-C4,1.503

angle,value (degrees)
C1-C2-C3,123.7
C1-C2-C4,121.5
C3-C2-C4,114.8
C2-C4-N5,118.8
C2-C4-C6,120.3
N5-C4-C6,59.4
C4-N5-C6,62.1
N5-C6-C7,117.3
N5-C6-C4,58.5
C7-C6-C4,116.1
C6-C7-C8,116.8
C6-C7-O9,120.4
C8-C7-O9,122.8

### CC(=O)OC(C)(C)CC(F)(F)F

bond,length (Å)
C1-C2,1.499
C2=O3,1.205
C2-O4,1.345
O4-C5,1.452
C5-C6,1.523
C5-C7,1.520
C5-C8,1.533
C8-C9,1.507
C9-F10,1.338
C9-F11,1.340
C9-F12,1.340

angle,value (degrees)
C1-C2-O3,125.1
C1-C2-O4,110.2
O3-C2-O4,124.7
C2-O4-C5,120.6
O4-C5-C6,110.3
O4-C5-C7,103.1
O4-C5-C8,111.9
C6-C5-C7,109.8
C6-C5-C8,108.8
C7-C5-C8,112.9
C5-C8-C9,118.0
C8-C9-F10,113.1
C8-C9-F11,113.2
C8-C9-F12,109.7

### C=CCCC(O)(O)COC

bond,length (Å)
C1=C2,1.334
C2-C3,1.498
C3-C4,1.531
C4-C5,1.523
C5-O6,1.403
C5-O7,1.413
C5-C8,1.525
C8-O9,1.412
O9-C10,1.420

angle,value (degrees)
C1-C2-C3,124.4
C2-C3-C4,114.2
C3-C4-C5,114.1
C4-C5-O6,107.6
C4-C5-O7,112.0
C4-C5-C8,111.2
O6-C5-O7,110.7
O6-C5-C8,109.2
O7-C5-C8,106.1
C5-C8-O9,111.0
C8-O9-C10,113.9